Computed bonds broken and formed (isolated molecules, 298.15 K, bond dissociation enthalpies in kJ/mol, ±2 kJ/mol)

CC(=O)Oc1cc(C(C)C)on1 + hydrogen sulfide (S) → CC(C)c1cc(S)no1 + acetic acid (CC(=O)O): ΔH -30.4 kJ/mol
  broken: C-O in CC(=O)Oc1cc(C(C)C)on1 430.3, S-H in hydrogen sulfide (S) 380.5
  formed: C-S in CC(C)c1cc(S)no1 383.9, O-H in acetic acid (CC(=O)O) 457.3